Computed enthalpies of isomers of C13H24N4O (gas phase, 298.15 K, from a machine-learned potential, ±1.2 kJ/mol):

| isomer | relative enthalpy (kJ/mol) |
| --- | --- |
| NC[C@H]1CNC[C@@H]2OCC[C@]12/C=N/[C@H]1CCNC1 | 0 |
| NC[C@H]1CNC[C@H]2OCC[C@@]12/C=N/[C@@H]1CCNC1 | 8 |
| NC[C@H]1CNC[C@H]2OCC[C@]12/C=N/[C@H]1CCNC1 | 18 |
| NC[C@H]1CNC[C@H]2OCC[C@@]12/C=N\[C@H]1CCNC1 | 36 |